Calculated reaction energies (isolated molecules, 298.15 K, ±3 kJ/mol)

| reaction | type | heat of reaction (kJ/mol) | Gibbs energy of reaction (kJ/mol) |
| --- | --- | --- | --- |
| CN(C)CC(N)(O)Cl + ClCl (chlorine) -> CN(C)C(Cl)C(N)(O)Cl + Cl (hydrogen chloride) | chlorination of a saturated carbon | -133.4 | -130.4 |